**Acidities of C=Cc1ccc2ccc(C(C)=O)nc2c1 (computed, gas phase, 298.15 K, from a machine-learned potential, ±0.03 eV)**

| ion formed | atom | deprotonation enthalpy (eV) |
| --- | --- | --- |
| C=Cc1ccc2ccc(C([CH2-])=O)nc2c1 | C | 15.594 |